Deprotonation enthalpies of C=C(C=CP(C)C)CO, computed (isolated molecules, 298.15 K, machine-learned potential, ±0.5 kcal/mol)

ion formed: atom | deprotonation enthalpy (kcal/mol)
C=C(C=CP(C)C)C[O-]: O | 368.8